## Bond dissociation enthalpies of C[Si](C)(C)CN(C=O)Cc1ccco1 (calculated, gas phase, 298.15 K, ±2 kJ/mol)

| bond | radicals formed | bond dissociation enthalpy (kJ/mol) |
| --- | --- | --- |
| C-N | C[Si](C)(C)C[N]C=O + [CH2]c1ccco1 | 298 |
| C-H | C[Si](C)(C)CN([CH]c1ccco1)C=O + hydrogen atom, [H] | 348 |
| C-Si | C[Si](C)C + [CH2]N(C=O)Cc1ccco1 | 349 |
| C-H | C[Si](C)(C)[CH]N(C=O)Cc1ccco1 + hydrogen atom, [H] | 372 |
| C-N | C[Si](C)(C)C[N]Cc1ccco1 + formyl radical, [CH]=O | 382 |
| C-N | [CH2][Si](C)(C)C + O=C[N]Cc1ccco1 | 383 |
| C-Si | methyl radical, [CH3] + C[Si](C)CN(C=O)Cc1ccco1 | 387 |
| C-H | C[Si](C)(C)CN([C]=O)Cc1ccco1 + hydrogen atom, [H] | 397 |
| C-H | [CH2][Si](C)(C)CN(C=O)Cc1ccco1 + hydrogen atom, [H] | 423 |
| C-C | [CH2]N(C=O)C[Si](C)(C)C + [c]1ccco1 | 437 |
| C-H | C[Si](C)(C)CN(C=O)Cc1[c]cco1 + hydrogen atom, [H] | 502 |
| C-H | C[Si](C)(C)CN(C=O)Cc1cc[c]o1 + hydrogen atom, [H] | 502 |
| C-H | C[Si](C)(C)CN(C=O)Cc1c[c]co1 + hydrogen atom, [H] | 502 |